Computed conformers (gas phase, atoms numbered as in the SMILES, hydrogens last, ±0.1 kcal/mol)

Nc1nc(OC(F)(F)F)ns1

conformer,shape,ΔE (kcal/mol)
1,H12-N1-C2-N3 -160°; N3-C4-O5-C6 180°; C4-O5-C6-F7 -61°,0.00
2,H12-N1-C2-N3 -160°; N3-C4-O5-C6 0°; C4-O5-C6-F7 -61°,0.75

O=C(ON[C@H]1CCC[C@H]1Cl)Oc1nnon1

conformer,shape,ΔE (kcal/mol)
1,O1-C2-O3-N4 8°; C2-O3-N4-C5 -92°; O3-N4-C5-C6 -176°; O1-C2-O11-C12 7°; C2-O11-C12-N13 72°,0.00
2,O1-C2-O3-N4 7°; C2-O3-N4-C5 -93°; O3-N4-C5-C6 -176°; O1-C2-O11-C12 -3°; C2-O11-C12-N13 -80°,0.18
3,O1-C2-O3-N4 -2°; C2-O3-N4-C5 -91°; O3-N4-C5-C6 174°; O1-C2-O11-C12 4°; C2-O11-C12-N13 76°,2.26
4,O1-C2-O3-N4 -1°; C2-O3-N4-C5 -110°; O3-N4-C5-C6 60°; O1-C2-O11-C12 -180°; C2-O11-C12-N13 88°; hydrogen bond N4-H···O1 2.10 Å,3.09
5,O1-C2-O3-N4 -2°; C2-O3-N4-C5 -110°; O3-N4-C5-C6 -59°; O1-C2-O11-C12 6°; C2-O11-C12-N13 74°; hydrogen bond N4-H···O1 2.07 Å,3.67